## Calculated electron affinities of radicals (isolated molecules, 298.15 K, ±0.03 eV)

radical                        anion                           electron affinity (eV)
NCc1nc2ccc(C([O])=O)cc2[nH]1   NCc1nc2ccc(C(=O)[O-])cc2[nH]1   3.522
NCC1=Nc2ccc(C(=O)O)cc2[N]1     NCc1nc2ccc(C(=O)O)cc2[n-]1      3.598
COC(=O)[C]1CC(Cc2ccccc2)OC1=O  COC(=O)[C-]1CC(Cc2ccccc2)OC1=O  2.673